Bond strengths of C=CC1CC1[Si](C)(C)C (computed, isolated molecules, 298.15 K, ±2 kJ/mol):

bond: radicals formed, bond dissociation enthalpy (kJ/mol)
C-Si: C=CC1CC1[Si](C)C + [CH3], 388.1
C-H: C=C[C]1CC1[Si](C)(C)C + [H], 389.3
C-Si: C=CC1[CH]C1 + C[Si](C)C, 413.1
C-H: C=CC1C[C]1[Si](C)(C)C + [H], 421.4
C-H: [CH2][Si](C)(C)C1CC1C=C + [H], 423.4
C-H: C=[C]C1CC1[Si](C)(C)C + [H], 443.6
C-H: C=CC1[CH]C1[Si](C)(C)C + [H], 448.6
C-C: [CH]=C + C[Si](C)(C)C1[CH]C1, 453.9
C-H: [CH]=CC1CC1[Si](C)(C)C + [H], 464.7